Electron affinities of radicals, computed (gas phase, 298.15 K, from a machine-learned potential, ±2 kJ/mol):

radical: anion; electron affinity (kJ/mol)
- COCN(C)C=C[NH]: COCN(C)C=C[NH-]; 89
- CC(=O)C1C[C](S(C)(=O)=O)CCC1=O: CC(=O)C1C[C-](S(C)(=O)=O)CCC1=O; 218
- CS(=O)[C](Br)CO: CS(=O)[C-](Br)CO; 224
- [CH2]S(=O)C(Br)CO: [CH2-]S(=O)C(Br)CO; 232
- Fc1ccc([SiH2]C[S])cc1: Fc1ccc([SiH2]C[S-])cc1; 232
- CC(=O)C1CC(S(C)(=O)=O)C[CH]C1=O: CC(=O)C1CC(S(C)(=O)=O)C[CH-]C1=O; 238
- [CH2]S(=O)(=O)C1CCC(=O)C(C(C)=O)C1: [CH2-]S(=O)(=O)C1CCC(=O)C(C(C)=O)C1; 251
- [CH2]C(=O)C1CC(S(C)(=O)=O)CCC1=O: [CH2-]C(=O)C1CC(S(C)(=O)=O)CCC1=O; 262
- CS(=O)C(Br)C[O]: CS(=O)C(Br)C[O-]; 281
- CC(=O)[C]1CC(S(C)(=O)=O)CCC1=O: CC(=O)[C-]1CC(S(C)(=O)=O)CCC1=O; 297
- [C]#Cc1cccc(N(C)C)c1: [C-]#Cc1cccc(N(C)C)c1; 298
- COC(=O)C#CCB([O])O: COC(=O)C#CCB([O-])O; 339
- [O]B(O)C(c1ccccc1)C(F)F: [O-]B(O)C(c1ccccc1)C(F)F; 353